Calculated tautomeric equilibria (gas phase, 298.15 K, ±0.6 kcal/mol)

tautomer A                        tautomer B                      ΔH (A to B) (kcal/mol)  ΔG (A to B) (kcal/mol)  B at equilibrium (%)
C=C(O)OC1CC(=[N+]([O-])O)OC1=O    CC(=O)OC1CC([N+](=O)[O-])OC1=O  -43.2                   -43.6                   >99
CC(=O)OC1C=C([NH+]([O-])O)OC1=O   CC(=O)OC1CC([N+](=O)[O-])OC1=O  -39.0                   -38.5                   >99
CC(=O)Oc1cc([NH+]([O-])O)oc1O     CC(=O)OC1CC([N+](=O)[O-])OC1=O  -47.6                   -46.9                   >99
C=C(O)OC1=C(O)OC(=[N+]([O-])O)C1  CC(=O)OC1CC([N+](=O)[O-])OC1=O  -65.8                   -66.0                   >99
C=C(O)OC1CC(c2ccccc2)=C(O)O1      CC(=O)OC1CC(c2ccccc2)C(=O)O1    -43.3                   -43.8                   >99
CC(=O)OC1CC(c2ccccc2)=C(O)O1      CC(=O)OC1CC(c2ccccc2)C(=O)O1    -18.2                   -18.0                   >99
C=C(O)OC1CC(c2ccccc2)C(=O)O1      CC(=O)OC1CC(c2ccccc2)C(=O)O1    -25.2                   -25.8                   >99
CC(C)(C)C1=C(O)OC(Br)C1           CC(C)(C)C1CC(Br)OC1=O           -23.5                   -23.1                   >99